Computed geometry and vibrations (gas phase, Å, at the energy minimum)

**C=C[C@H](CF)OC(=O)COc1ccccc1, C12H13FO3**

Vibrational wavenumbers, cm⁻¹: 17, 23, 51, 66, 84, 94, 117, 131, 202, 232, 267, 285, 306, 375, 398, 421, 444, 508, 520, 577, 585, 610, 625, 675, 703, 722, 767, 801, 838, 862, 904, 921, 954, 981, 1000, 1013, 1015, 1022, 1044, 1055, 1077, 1089, 1106, 1116, 1137, 1148, 1172, 1199, 1246, 1257, 1295, 1317, 1319, 1335, 1352, 1363, 1382, 1393, 1428, 1459, 1489, 1496, 1513, 1535, 1639, 1652, 1699, 1799, 3065, 3067, 3084, 3123, 3133, 3161, 3184, 3185, 3192, 3204, 3209, 3215, 3256
Zero-point energy: 606 kJ/mol
Entropy at 298.15 K (vibrations below 60 cm^-1 counted as 60): 521.2 J/(mol K)
Rotational constants (GHz): 0.699, 0.370, 0.333

29
C=C[C@H](CF)OC(=O)COc1ccccc1 C12H13FO3
C 1.093 -2.765 2.049
C 0.720 -3.107 0.819
C -0.230 -2.333 -0.034
C 0.415 -1.858 -1.328
F 0.814 -2.964 -2.056
O -0.645 -1.154 0.671
C -1.861 -0.683 0.377
O -2.651 -1.204 -0.365
C -2.160 0.604 1.130
O -1.022 1.347 1.478
C -0.279 1.854 0.448
C 0.922 2.460 0.817
C 1.748 3.000 -0.155
C 1.390 2.941 -1.501
C 0.193 2.340 -1.859
C -0.652 1.793 -0.892
H 1.787 -3.380 2.602
H 0.714 -1.873 2.525
H 1.112 -4.000 0.349
H -1.107 -2.933 -0.279
H -0.301 -1.294 -1.925
H 1.290 -1.246 -1.113
H -2.644 0.336 2.067
H -2.866 1.178 0.529
H 1.185 2.491 1.864
H 2.678 3.466 0.138
H 2.037 3.360 -2.257
H -0.100 2.290 -2.898
H -1.579 1.335 -1.202

**C#CCOc1cccc(C2CC2)c1, C12H12O**

Vibrational wavenumbers, cm⁻¹: 36, 60, 72, 137, 151, 181, 253, 262, 332, 357, 386, 407, 467, 526, 547, 620, 629, 646, 682, 704, 709, 792, 793, 832, 862, 880, 889, 932, 934, 956, 985, 1014, 1044, 1051, 1074, 1079, 1096, 1101, 1133, 1180, 1193, 1207, 1233, 1274, 1301, 1320, 1360, 1396, 1424, 1476, 1479, 1500, 1513, 1539, 1642, 1655, 2177, 3039, 3120, 3142, 3146, 3172, 3180, 3196, 3205, 3212, 3228, 3242, 3461
Zero-point energy: 537 kJ/mol
Entropy at 298.15 K (vibrations below 60 cm^-1 counted as 60): 450.6 J/(mol K)
Rotational constants (GHz): 0.977, 0.689, 0.449

25
C#CCOc1cccc(C2CC2)c1 C12H12O
C 1.035 -3.115 1.657
C 0.327 -3.009 0.688
C -0.536 -2.890 -0.491
O -1.688 -2.101 -0.266
C -1.518 -0.747 -0.168
C -2.695 -0.011 -0.024
C -2.621 1.367 0.072
C -1.390 2.018 0.031
C -0.215 1.286 -0.106
C 1.092 1.988 -0.125
C 2.231 1.476 -0.971
C 2.304 1.362 0.520
C -0.286 -0.109 -0.208
H 1.652 -3.207 2.516
H -0.914 -3.872 -0.764
H 0.036 -2.499 -1.335
H -3.639 -0.535 0.004
H -3.530 1.942 0.179
H -1.342 3.095 0.113
H 1.015 3.063 -0.041
H 2.858 2.206 -1.459
H 2.050 0.576 -1.540
H 2.168 0.386 0.961
H 2.982 2.014 1.048
H 0.625 -0.682 -0.290

**CC(=O)/C=N\C(=O)CC(N)=O, C6H8N2O3**

Vibrational wavenumbers, cm⁻¹: 29, 42, 70, 103, 129, 150, 205, 247, 294, 376, 401, 432, 459, 523, 534, 590, 606, 672, 707, 711, 852, 881, 894, 927, 968, 995, 1053, 1112, 1159, 1210, 1218, 1342, 1380, 1393, 1405, 1454, 1471, 1480, 1625, 1707, 1756, 1773, 1780, 3043, 3057, 3112, 3128, 3148, 3174, 3553, 3707
Zero-point energy: 377 kJ/mol
Entropy at 298.15 K (vibrations below 60 cm^-1 counted as 60): 446.0 J/(mol K)
Rotational constants (GHz): 1.826, 0.751, 0.649

19
CC(=O)/C=N\C(=O)CC(N)=O C6H8N2O3
C 2.991 1.122 0.420
C 1.581 0.622 0.372
O 1.089 0.066 -0.583
C 0.729 0.858 1.602
N -0.404 0.321 1.767
C -0.951 -0.596 0.849
O -0.768 -1.784 0.985
C -1.920 0.026 -0.127
C -1.900 -0.544 -1.541
N -1.746 -1.883 -1.634
O -2.091 0.187 -2.493
H 3.515 0.848 -0.489
H 2.989 2.207 0.535
H 3.501 0.707 1.290
H 1.104 1.531 2.369
H -2.922 -0.132 0.279
H -1.758 1.096 -0.207
H -1.400 -2.389 -0.835
H -1.639 -2.264 -2.557